# H2O inside fullerenes (errors not measured), calculated

- C60: energy of entering the empty cage -50 kJ/mol
- C70: energy of entering the empty cage -49 kJ/mol
- C80 (isomer 2): energy of entering the empty cage -45 kJ/mol
- C80 (isomer 4): energy of entering the empty cage -45 kJ/mol